# Dissociation curves, calculated (isolated molecules, molecules kept rigid in the shapes that they have in contact, zero with the same shapes far apart, ±0.1 kcal/mol)

## C[S@@](=O)[C@@H](O)Cl and CC(=O)O (acetic acid), O···H

distance (Å): energy (kcal/mol)
- 1.29: -5.3
- 1.49: -14.3
- 1.69: -16.1
- 1.89: -15.1
- 2.09: -13.2
- 2.39: -10.0
- 2.69: -7.4
- 3.19: -4.5
- 3.69: -2.8
- 4.69: -1.3
- 5.69: -0.6
- 7.69: -0.2

## C[Si](C)(C)CP and O (water), P···H

- 2.13: -2.5
- 2.33: -4.3
- 2.53: -4.7
- 2.73: -4.4
- 2.93: -3.9
- 3.23: -3.1
- 3.53: -2.3
- 4.03: -1.4
- 4.53: -0.9
- 5.53: -0.4
- 6.53: -0.2
- 8.53: -0.1

## OCC(Br)CO and COC=O (methyl formate), H···O

- 1.54: -1.9
- 1.74: -5.6
- 1.94: -6.4
- 2.14: -6.0
- 2.34: -5.2
- 2.64: -4.0
- 2.94: -3.0
- 3.44: -1.9
- 3.94: -1.3
- 4.94: -0.7
- 5.94: -0.4
- 7.94: -0.2